# Acidities, calculated (isolated molecules, 298.15 K, ±1.9 kJ/mol)

## O=C(NCCl)OCCl

ion formed: atom, deprotonation enthalpy (kJ/mol)
O=C([N-]CCl)OCCl: N, 1421.5

## O=C(NCCl)OCO

O=C([N-]CCl)OCO: N, 1431.0

## O=C(NCCl)OCS

O=C(NCCl)OC[S-]: S, 1398.8
O=C([N-]CCl)OCS: N, 1432.5

## O=C(NCCl)OC[N+](=O)[O-]

O=C([N-]CCl)OC[N+](=O)[O-]: N, 1404.4
O=C(NCCl)O[CH-][N+](=O)[O-]: C, 1429.4

## O=C(NCF)OCC1CC1

O=C([N-]CF)OCC1CC1: N, 1477.8

## O=C(NCF)OCCl

O=C([N-]CF)OCCl: N, 1427.5